**Vibrations of FC[C@H]1O[C@@H]1Cl, C3H4ClFO, calculated (isolated molecules, harmonic)**

Vibrational wavenumbers, cm⁻¹: 103, 189, 213, 316, 436, 615, 773, 818, 927, 978, 1036, 1121, 1127, 1160, 1275, 1292, 1305, 1427, 1484, 1506, 3061, 3116, 3150, 3207
Zero-point energy: 183 kJ/mol
Entropy at 298.15 K (vibrations below 60 cm^-1 counted as 60): 329.2 J/(mol K)
Rotational constants (GHz): 7.860, 1.459, 1.413